Computed conformers (isolated molecules, atoms numbered as in the SMILES, hydrogens last, machine-learned potential, ±0.4 kJ/mol)

C=C/C=C(/C(=O)C1CC1)c1ccc(OC)cc1

conformer  shape                                                                                             relative energy (kJ/mol)
1          C1-C2-C3-C4 177°; C3-C4-C5-O6 -18°; C4-C5-C7-C8 141°; C3-C4-C10-C11 123°; C12-C13-O14-C15 -179°   0.0
2          C1-C2-C3-C4 177°; C3-C4-C5-O6 -17°; C4-C5-C7-C8 -150°; C3-C4-C10-C11 -58°; C12-C13-O14-C15 179°   0.3
3          C1-C2-C3-C4 178°; C3-C4-C5-O6 -156°; C4-C5-C7-C8 157°; C3-C4-C10-C11 -57°; C12-C13-O14-C15 -179°  4.2
4          C1-C2-C3-C4 -178°; C3-C4-C5-O6 154°; C4-C5-C7-C8 134°; C3-C4-C10-C11 -124°; C12-C13-O14-C15 180°  4.7
5          C1-C2-C3-C4 176°; C3-C4-C5-O6 165°; C4-C5-C7-C8 -154°; C3-C4-C10-C11 130°; C12-C13-O14-C15 1°     4.9

C=C/C=C(\C(=O)C1CC1)c1ccc(OC)cc1

conformer  shape                                                                                             relative energy (kJ/mol)
1          C1-C2-C3-C4 -180°; C3-C4-C5-O6 -43°; C4-C5-C7-C8 -147°; C3-C4-C10-C11 -37°; C12-C13-O14-C15 180°  0.0
2          C1-C2-C3-C4 179°; C3-C4-C5-O6 42°; C4-C5-C7-C8 -144°; C3-C4-C10-C11 36°; C12-C13-O14-C15 -1°      0.1
3          C1-C2-C3-C4 178°; C3-C4-C5-O6 128°; C4-C5-C7-C8 -147°; C3-C4-C10-C11 -25°; C12-C13-O14-C15 -179°  6.5